# Bonds broken and formed (computed, isolated molecules, 298.15 K, bond dissociation enthalpies in kJ/mol, ±2 kJ/mol)

C=C(C)COCOC + Cl → C=C(C)CCl + COCO
Broken: C-O in C=C(C)COCOC 300, Cl-H in Cl 431
Formed: C-Cl in C=C(C)CCl 298, O-H in COCO 439
ΔH = 731 - 737 = -6 kJ/mol